**Conformers (computed, isolated molecules, atoms numbered as in the SMILES, hydrogens last, ±0.4 kJ/mol)**

C[S@](=O)[C@H](Cl)Cc1ccccc1:

conformer: shape, energy above the lowest (kJ/mol)
- 1: C1-S2-C4-Cl5 -71°; S2-C4-C6-C7 60°; C4-C6-C7-C8 -89°, 0.0
- 2: C1-S2-C4-Cl5 -69°; S2-C4-C6-C7 -170°; C4-C6-C7-C8 82°, 0.6

C[S@](=O)[C@@H](Cl)Cc1ccccc1:

- 1: C1-S2-C4-Cl5 -69°; S2-C4-C6-C7 160°; C4-C6-C7-C8 -82°, 0.0
- 2: C1-S2-C4-Cl5 49°; S2-C4-C6-C7 61°; C4-C6-C7-C8 80°, 1.6
- 3: C1-S2-C4-Cl5 52°; S2-C4-C6-C7 171°; C4-C6-C7-C8 -80°, 5.2
- 4: C1-S2-C4-Cl5 -51°; S2-C4-C6-C7 -67°; C4-C6-C7-C8 -81°, 7.3

CCC/C=N\CCN:

- 1: C1-C2-C3-C4 69°; C2-C3-C4-N5 -114°; C4-N5-C6-C7 177°; N5-C6-C7-N8 -62°; C6-C7-N8-H21 177°, 0.0
- 2: C1-C2-C3-C4 -68°; C2-C3-C4-N5 115°; C4-N5-C6-C7 -179°; N5-C6-C7-N8 -63°; C6-C7-N8-H21 176°, 0.3
- 3: C1-C2-C3-C4 -177°; C2-C3-C4-N5 -101°; C4-N5-C6-C7 174°; N5-C6-C7-N8 -63°; C6-C7-N8-H21 176°, 0.9
- 4: C1-C2-C3-C4 67°; C2-C3-C4-N5 -116°; C4-N5-C6-C7 179°; N5-C6-C7-N8 -59°; C6-C7-N8-H21 52°, 1.5

CN[C@H]1CSN[C@]1(OC)C(F)(F)/C=C/c1ncccc1CC(C)C:

- 1: C1-N2-C3-C4 88°; N6-C7-O8-C9 65°; N6-C7-C10-F11 -54°; C7-C10-C13-C14 -90°; C13-C14-C15-N16 11°, 0.0
- 2: C1-N2-C3-C4 83°; N6-C7-O8-C9 41°; N6-C7-C10-F11 56°; C7-C10-C13-C14 -100°; C13-C14-C15-N16 7°, 11.0
- 3: C1-N2-C3-C4 152°; N6-C7-O8-C9 -56°; N6-C7-C10-F11 -81°; C7-C10-C13-C14 -128°; C13-C14-C15-N16 6°, 11.2
- 4: C1-N2-C3-C4 153°; N6-C7-O8-C9 32°; N6-C7-C10-F11 57°; C7-C10-C13-C14 -106°; C13-C14-C15-N16 11°, 12.4
- 5: C1-N2-C3-C4 131°; N6-C7-O8-C9 -57°; N6-C7-C10-F11 -176°; C7-C10-C13-C14 -85°; C13-C14-C15-N16 -14°; hydrogen bond N2-H···O8 2.08 Å, 19.1